**Computed conformers (isolated molecules, atoms numbered as in the SMILES, hydrogens last, ±0.4 kJ/mol)**

**C#C/C=C/C=C\C=C\C(F)(F)F**

conformer	shape	relative energy (kJ/mol)
1	C3-C4-C5-C6 180°; C5-C6-C7-C8 -180°; C7-C8-C9-F10 -121°	0.0
2	C3-C4-C5-C6 174°; C5-C6-C7-C8 -41°; C7-C8-C9-F10 -122°	12.9
3	C3-C4-C5-C6 40°; C5-C6-C7-C8 -173°; C7-C8-C9-F10 120°	14.2

**C#C/C=C/C=C\C=C/C(N)=O**

conformer	shape	relative energy (kJ/mol)
1	C3-C4-C5-C6 -179°; C5-C6-C7-C8 179°; C7-C8-C9-N10 -179°; C8-C9-N10-H19 -4°	0.0
2	C3-C4-C5-C6 180°; C5-C6-C7-C8 -173°; C7-C8-C9-N10 40°; C8-C9-N10-H19 170°	8.1
3	C3-C4-C5-C6 39°; C5-C6-C7-C8 -170°; C7-C8-C9-N10 -175°; C8-C9-N10-H19 174°	13.2
4	C3-C4-C5-C6 -177°; C5-C6-C7-C8 52°; C7-C8-C9-N10 29°; C8-C9-N10-H19 -171°	17.6

**C#C/C=C/C=C/C=C/C1CC1**

conformer	shape	relative energy (kJ/mol)
1	C3-C4-C5-C6 -180°; C5-C6-C7-C8 -180°; C7-C8-C9-C10 89°	0.0
2	C3-C4-C5-C6 -180°; C5-C6-C7-C8 29°; C7-C8-C9-C10 18°	12.8
3	C3-C4-C5-C6 22°; C5-C6-C7-C8 -180°; C7-C8-C9-C10 88°	13.9
4	C3-C4-C5-C6 24°; C5-C6-C7-C8 -180°; C7-C8-C9-C10 41°	15.2
5	C3-C4-C5-C6 28°; C5-C6-C7-C8 31°; C7-C8-C9-C10 87°	26.2

**C#C/C=C/C=C/C=C\C1CC1**

conformer	shape	relative energy (kJ/mol)
1	C3-C4-C5-C6 -180°; C5-C6-C7-C8 179°; C7-C8-C9-C10 146°	0.0
2	C3-C4-C5-C6 -180°; C5-C6-C7-C8 -180°; C7-C8-C9-C10 36°	4.6
3	C3-C4-C5-C6 180°; C5-C6-C7-C8 26°; C7-C8-C9-C10 123°	11.7
4	C3-C4-C5-C6 -25°; C5-C6-C7-C8 178°; C7-C8-C9-C10 149°	13.6
5	C3-C4-C5-C6 -25°; C5-C6-C7-C8 179°; C7-C8-C9-C10 36°	18.3